**Conformers (calculated, gas phase, atoms numbered as in the SMILES, hydrogens last, ±0.4 kJ/mol)**

**CC[C@H]1CC[C@H](N)[C@@H](S(C)(=O)=O)C1**

| conformer | shape | ΔE (kJ/mol) |
| --- | --- | --- |
| 1 | C1-C2-C3-C4 174°; C5-C6-N7-H25 155°; C6-C8-S9-C10 -90°; C2 on C3 equatorial; N7 on C6 equatorial; S9 on C8 equatorial | 0.0 |
| 2 | C1-C2-C3-C4 63°; C5-C6-N7-H25 39°; C6-C8-S9-C10 -90°; C2 on C3 equatorial; N7 on C6 equatorial; S9 on C8 equatorial | 0.3 |
| 3 | C1-C2-C3-C4 -63°; C5-C6-N7-H25 155°; C6-C8-S9-C10 -90°; C2 on C3 equatorial; N7 on C6 equatorial; S9 on C8 equatorial | 3.7 |
| 4 | C1-C2-C3-C4 175°; C5-C6-N7-H25 178°; C6-C8-S9-C10 -171°; C2 on C3 equatorial; N7 on C6 equatorial; S9 on C8 equatorial; hydrogen bond N7-H···O12 2.10 Å | 4.2 |
| 5 | C1-C2-C3-C4 63°; C5-C6-N7-H25 72°; C6-C8-S9-C10 -76°; C2 on C3 equatorial; N7 on C6 equatorial; S9 on C8 equatorial | 5.1 |

**OCC/C(=N/O)[C@H]1Cc2nnsc2CN1**

| conformer | shape | ΔE (kJ/mol) |
| --- | --- | --- |
| 1 | H16-O1-C2-C3 67°; O1-C2-C3-C4 -58°; C2-C3-C4-N5 -95°; C4-N5-O6-H21 179°; C3-C4-C7-C8 125°; hydrogen bond O1-H···N15 2.04 Å; hydrogen bond N15-H···O6 2.27 Å | 0.0 |
| 2 | H16-O1-C2-C3 179°; O1-C2-C3-C4 -68°; C2-C3-C4-N5 -103°; C4-N5-O6-H21 177°; C3-C4-C7-C8 -105°; hydrogen bond N15-H···O1 2.14 Å | 2.2 |
| 3 | H16-O1-C2-C3 -39°; O1-C2-C3-C4 77°; C2-C3-C4-N5 93°; C4-N5-O6-H21 178°; C3-C4-C7-C8 -101°; hydrogen bond O1-H···N15 1.93 Å | 4.8 |
| 4 | H16-O1-C2-C3 -66°; O1-C2-C3-C4 64°; C2-C3-C4-N5 -2°; C4-N5-O6-H21 -179°; C3-C4-C7-C8 111°; hydrogen bond O1-H···N5 2.20 Å; hydrogen bond N15-H···O6 2.18 Å | 6.4 |
| 5 | H16-O1-C2-C3 -173°; O1-C2-C3-C4 62°; C2-C3-C4-N5 79°; C4-N5-O6-H21 180°; C3-C4-C7-C8 -100°; hydrogen bond N15-H···O1 2.05 Å | 7.4 |

**OCC/C(=N\O)[C@H]1Cc2nnsc2CN1**

| conformer | shape | ΔE (kJ/mol) |
| --- | --- | --- |
| 1 | H16-O1-C2-C3 61°; O1-C2-C3-C4 -68°; C2-C3-C4-N5 -93°; C4-N5-O6-H21 -176°; C3-C4-C7-C8 146°; hydrogen bond O1-H···N15 1.93 Å | 0.0 |
| 2 | H16-O1-C2-C3 -67°; O1-C2-C3-C4 65°; C2-C3-C4-N5 -153°; C4-N5-O6-H21 179°; C3-C4-C7-C8 152°; hydrogen bond O1-H···N15 1.95 Å | 5.2 |
| 3 | H16-O1-C2-C3 42°; O1-C2-C3-C4 -78°; C2-C3-C4-N5 -88°; C4-N5-O6-H21 -177°; C3-C4-C7-C8 162°; hydrogen bond O1-H···N15 1.91 Å | 5.5 |
| 4 | H16-O1-C2-C3 176°; O1-C2-C3-C4 -64°; C2-C3-C4-N5 -89°; C4-N5-O6-H21 -177°; C3-C4-C7-C8 -116°; hydrogen bond N15-H···O1 2.23 Å | 13.1 |
| 5 | H16-O1-C2-C3 -175°; O1-C2-C3-C4 -62°; C2-C3-C4-N5 156°; C4-N5-O6-H21 -177°; C3-C4-C7-C8 170° | 16.1 |